**Geometry (computed, isolated molecules, Å, at the energy minimum)**

34
C12H18ClNOSi
H -2.1023 0.5088 3.4529
C 1.2864 -0.4459 -1.7887
C -0.5514 1.2676 -1.9191
C -0.9927 -2.1652 0.6701
H -2.0005 -2.4150 0.3412
O -3.3995 -0.7145 -1.0362
H 1.1511 -0.8026 2.7545
C 2.5789 -0.8373 -1.4717
H -0.3318 -2.1965 -0.1967
N -1.5410 0.5913 -1.1082
C 0.7928 -0.0822 2.0168
H 2.9077 -1.8541 -1.6272
H 0.5947 -1.1722 -2.1966
C 3.4586 0.1019 -0.9438
H -2.3926 -0.2818 -2.7523
H -1.7290 -1.1884 3.7409
C -2.0721 -0.4780 2.9876
H 1.4821 -0.1008 1.1714
C -1.6077 0.8661 0.3263
H 1.4478 2.8100 -0.8903
Cl 5.0703 -0.3795 -0.5396
C 3.0644 1.4147 -0.7347
H -0.6584 2.3489 -1.7991
H -0.6523 -2.9296 1.3713
H -3.0907 -0.7487 2.7065
H 3.7624 2.1273 -0.3214
C 1.7627 1.7878 -1.0563
H -2.6576 1.0379 0.5753
Si -0.9534 -0.4948 1.4935
C 0.8630 0.8670 -1.5817
H 0.8463 0.9091 2.4707
H -0.7653 1.0290 -2.9622
H -1.0697 1.7994 0.5087
C -2.5013 -0.1798 -1.6619
SMILES: C[Si](C)(C)CN(C=O)Cc1ccc(Cl)cc1

34
C12H18FNOSi
H 2.4042 2.3624 1.3707
H -4.2226 0.0040 1.0819
H 3.0306 -1.0342 -0.3218
H -1.2194 -1.4051 -0.2218
C -0.0787 2.1823 0.8548
C -2.6798 -0.9127 2.2371
Si 0.8487 -0.7673 -1.4506
N 1.0075 1.6948 0.0320
H 2.4528 -0.6612 -3.3285
C 2.0381 -1.4658 -0.1992
H 1.7043 -1.2630 0.8194
H 2.1069 -2.5490 -0.3148
C -0.5255 0.1027 2.2000
H 0.5100 0.1222 2.5155
F -3.4917 -1.8881 2.6732
C -0.8367 -1.5453 -1.2335
C 2.2974 1.8850 0.3849
O 3.2536 1.5673 -0.3000
C 0.7202 1.1281 -1.2845
H -0.2779 1.4610 -1.5789
H 0.3667 2.6949 1.7088
H -0.7858 -2.6189 -1.4251
C -2.3331 1.0529 0.9392
H -2.7123 1.8133 0.2689
C 1.4577 -1.0850 -3.1868
H -1.0067 -1.6809 3.3234
H -1.5632 -1.1200 -1.9284
H 0.7933 -0.6389 -3.9290
C -1.3592 -0.9086 2.6562
H -0.6568 2.9211 0.2936
H 1.5136 -2.1545 -3.3941
C -3.1880 0.0494 1.3868
H 1.4330 1.5661 -1.9873
C -1.0011 1.0911 1.3379
SMILES: C[Si](C)(C)CN(C=O)Cc1ccc(F)cc1

36
C12H18N2O3Si
N -1.3850 -2.0730 -3.8480
H -0.8499 1.8100 -1.4488
H -2.4964 -2.8546 -1.5727
C -1.8251 0.2493 -0.3418
C 2.9905 -0.4772 2.4003
H -2.7576 -1.4894 0.4981
H -2.5455 0.5337 1.6503
H 0.5136 0.9007 3.0342
C -1.2154 0.7917 -1.4748
C 1.3223 -1.5918 0.1025
H 1.5609 1.5496 -0.7640
H 0.6139 -1.3783 -0.6990
C -2.1498 -1.8346 -1.5261
N -0.7019 1.4876 1.4691
H 2.5292 2.2004 0.5595
H -0.4561 -0.3862 2.3249
O -0.8599 -1.5414 -4.8147
C -0.3580 2.7913 1.5760
H 3.8981 -0.8702 1.9402
C -1.0673 0.0397 -2.6293
C -1.9708 1.0883 0.9044
C -2.2886 -1.0621 -0.3783
H 3.2596 0.4120 2.9719
C 0.1626 0.4828 2.0878
H -1.1037 3.4676 1.1312
H 2.6231 -1.2288 3.1012
H 3.2092 0.9776 -0.5303
Si 1.7064 -0.0647 1.1103
C 2.3059 1.2980 -0.0080
C -1.5396 -1.2658 -2.6303
O 0.6628 3.1915 2.1037
H 0.8995 -2.3847 0.7219
H -2.5273 1.9968 0.6684
O -1.7921 -3.2246 -3.8184
H 2.2331 -1.9810 -0.3561
H -0.6008 0.4402 -3.5154
SMILES: C[Si](C)(C)CN(C=O)Cc1ccc([N+](=O)[O-])cc1

37
C14H21NO
C 1.5046 0.4638 -3.5150
N -0.5925 -0.0156 -1.3385
C -0.5973 -0.6806 3.2784
C -2.3173 0.0904 1.2450
H -2.7993 -0.0167 5.4244
C 1.8304 0.1591 -2.0561
C -1.6929 0.1180 3.5883
C -1.5509 0.5617 -2.1044
H 0.6058 -0.0619 -3.8377
H 3.9306 0.6378 -2.2639
H -2.9908 0.3882 0.4513
C 2.0740 -1.3384 -1.8952
O -2.6927 0.1600 -2.2315
C -1.9673 0.5474 5.0015
H 0.4959 -1.7167 1.7478
H 0.0808 -0.9832 4.0659
H 2.3263 0.1469 -4.1583
H 0.9754 0.5045 -0.0994
H 2.2871 -1.5955 -0.8557
C 3.0837 0.9252 -1.6405
H 1.2117 -1.9164 -2.2270
H 0.5557 1.7125 -1.2992
H 3.3431 0.7171 -0.6013
C -1.2164 -0.7141 0.9398
H -0.1596 -1.8784 -0.5046
C -2.5482 0.4984 2.5497
H -3.4073 1.1189 2.7711
C 0.6899 0.6391 -1.1457
C -0.3614 -1.0919 1.9682
H 1.3514 1.5334 -3.6686
H -2.2318 1.6030 5.0455
C -0.9580 -1.1393 -0.4820
H 2.9303 -1.6441 -2.4976
H -1.0978 0.3867 5.6355
H -1.8522 -1.5790 -0.9190
H 2.9396 2.0017 -1.7462
H -1.1826 1.4581 -2.6250
SMILES: Cc1ccc(CN(C=O)CC(C)(C)C)cc1